Conformers of CO[C@H]1C[C@@H]([C@H](NC(=O)c2ccccn2)c2cccnc2)CCS1 (computed, gas phase, atoms numbered as in the SMILES, hydrogens last, ±0.1 kcal/mol):

| conformer | shape | ΔE (kcal/mol) |
| --- | --- | --- |
| 1 | C1-O2-C3-C4 167°; C4-C5-C6-N7 -171°; C5-C6-N7-C8 75°; C6-N7-C8-O9 -3°; N7-C8-C10-C11 179°; O2 on C3 equatorial; C6 on C5 equatorial | 0.00 |
| 2 | C1-O2-C3-C4 167°; C4-C5-C6-N7 -62°; C5-C6-N7-C8 115°; C6-N7-C8-O9 -4°; N7-C8-C10-C11 179° | 1.62 |
| 3 | C1-O2-C3-C4 167°; C4-C5-C6-N7 56°; C5-C6-N7-C8 111°; C6-N7-C8-O9 -1°; N7-C8-C10-C11 -179° | 2.17 |
| 4 | C1-O2-C3-C4 168°; C4-C5-C6-N7 -54°; C5-C6-N7-C8 124°; C6-N7-C8-O9 -3°; N7-C8-C10-C11 179° | 2.31 |
| 5 | C1-O2-C3-C4 169°; C4-C5-C6-N7 -46°; C5-C6-N7-C8 -50°; C6-N7-C8-O9 5°; N7-C8-C10-C11 -179°; hydrogen bond N7-H···N15 2.14 Å | 3.68 |